## Acidities of COC1NCCC(OC(F)(F)F)N1, computed (isolated molecules, 298.15 K, machine-learned potential, ±2 kJ/mol)

| ion formed | atom | deprotonation enthalpy (kJ/mol) |
| --- | --- | --- |
| COC1[N-]CCC(OC(F)(F)F)N1 | N | 1556.9 |